Computed reaction thermochemistry (gas phase, 298.15 K, ±0.6 kcal/mol)

reaction	reaction enthalpy (kcal/mol)	ΔG (kcal/mol)	log10 K
O=CCOC(=O)NCCl + water, O = O=C(NCCl)OCC(O)O	-9.1	2.8	-2.0
O=CCOC(=O)NCF + hydrogen, [H][H] = O=C(NCF)OCCO	-20.5	-11.5	8.4